Calculated proton affinities (isolated molecules, 298.15 K, ±2 kJ/mol)

**O=C(CCO)C(=O)Cc1ccco1**

ion formed: atom | proton affinity (kJ/mol)
O=C(CCO)C(=[OH+])Cc1ccco1: O | 853
O=C(Cc1ccco1)C(=[OH+])CCO: O | 839

**CC(C)C1CC1N(C)C**

CC(C)C1CC1[NH+](C)C: N | 960

**OB(O)c1nnsn1**

OB(O)c1nsn[nH+]1: N | 872
OB(O)c1nns[nH+]1: N | 824
OB(O)c1n[nH+]sn1: N | 821